Dissociation curves of C#CC(=C)C=C and methanol (CO), C···H, computed (gas phase, molecules kept rigid in the shapes that they have in contact, zero with the same shapes far apart, ±0.4 kJ/mol):

distance (Å),energy (kJ/mol)
2.00,-8.7
2.20,-15.7
2.40,-17.3
2.60,-16.5
2.80,-14.7
3.10,-11.7
3.40,-9.1
3.90,-6.0
4.40,-4.0
5.40,-1.9
6.40,-1.0
8.40,-0.3